Calculated enthalpies of homolysis (gas phase, 298.15 K, some bonds left out, from a machine-learned potential, ±2 kJ/mol):

COS(=O)(=O)OCCCl:

bond	radicals formed	enthalpy of homolysis (kJ/mol)
O-S	CO[S](=O)=O + [O]CCCl	355.0
C-Cl	[CH2]COS(=O)(=O)OC + [Cl]	356.4
O-S	C[O] + O=[S](=O)OCCCl	357.3
C-O	COS([O])(=O)=O + [CH2]CCl	370.4
C-O	[CH3] + [O]S(=O)(=O)OCCCl	373.5
C-C	[CH2]OS(=O)(=O)OC + [CH2]Cl	376.1
C-H	COS(=O)(=O)O[CH]CCl + [H]	409.6
C-H	COS(=O)(=O)OC[CH]Cl + [H]	411.6
C-H	[CH2]OS(=O)(=O)OCCCl + [H]	428.2

CSc1cccc(S(=O)(=O)NCCO)c1:

bond	radicals formed	enthalpy of homolysis (kJ/mol)
C-S	[CH3] + O=S(=O)(NCCO)c1cccc([S])c1	289.9
N-S	CSc1cccc([S](=O)=O)c1 + [NH]CCO	310.5
C-C	[CH2]NS(=O)(=O)c1cccc(SC)c1 + [CH2]O	350.8
C-S	CSc1c[c]ccc1 + O=[S](=O)NCCO	357.4
C-S	C[S] + O=S(=O)(NCCO)c1c[c]ccc1	365.3
C-N	CSc1cccc(S([NH])(=O)=O)c1 + [CH2]CO	383.3
C-H	CSc1cccc(S(=O)(=O)NC[CH]O)c1 + [H]	392.2
C-H	[CH2]Sc1cccc(S(=O)(=O)NCCO)c1 + [H]	396.7
C-H	CSc1cccc(S(=O)(=O)N[CH]CO)c1 + [H]	401.3
C-O	[CH2]CNS(=O)(=O)c1cccc(SC)c1 + [OH]	402.2
N-H	CSc1cccc(S(=O)(=O)[N]CCO)c1 + [H]	424.7
O-H	CSc1cccc(S(=O)(=O)NCC[O])c1 + [H]	445.0
C-H	CSc1[c]ccc(S(=O)(=O)NCCO)c1 + [H]	472.6
C-H	CSc1c[c]cc(S(=O)(=O)NCCO)c1 + [H]	473.9
C-H	CSc1[c]c(S(=O)(=O)NCCO)ccc1 + [H]	476.6
C-H	CSc1cc[c]c(S(=O)(=O)NCCO)c1 + [H]	483.4

CC(=O)NC=Cc1ccco1:

bond	radicals formed	enthalpy of homolysis (kJ/mol)
C-N	C[C]=O + [NH]C=Cc1ccco1	322.5
N-H	CC(=O)[N]C=Cc1ccco1 + [H]	373.2
C-C	[CH3] + O=[C]NC=Cc1ccco1	374.7
C-H	[CH2]C(=O)NC=Cc1ccco1 + [H]	409.0
C-H	CC(=O)NC=[C]c1ccco1 + [H]	450.3
C-H	CC(=O)N[C]=Cc1ccco1 + [H]	468.6
C-N	CC([NH])=O + [CH]=Cc1ccco1	478.5
C-H	CC(=O)NC=Cc1c[c]co1 + [H]	502.5
C-H	CC(=O)NC=Cc1cc[c]o1 + [H]	502.6
C-H	CC(=O)NC=Cc1[c]cco1 + [H]	503.8
C-C	[CH]=CNC(C)=O + [c]1ccco1	545.2

Cc1cc(-c2ccco2)no1:

bond	radicals formed	enthalpy of homolysis (kJ/mol)
C-H	[CH2]c1cc(-c2ccco2)no1 + [H]	376.8
C-C	[CH3] + [c]1cc(-c2ccco2)no1	472.5
C-H	Cc1cc(-c2c[c]co2)no1 + [H]	502.4
C-H	Cc1cc(-c2cc[c]o2)no1 + [H]	502.7
C-H	Cc1cc(-c2[c]cco2)no1 + [H]	506.3
C-H	Cc1[c]c(-c2ccco2)no1 + [H]	510.4
C-C	Cc1c[c]no1 + [c]1ccco1	547.8

C#CCC(=O)OOC(C)=O:

bond	radicals formed	enthalpy of homolysis (kJ/mol)
O-O	C#CCC([O])=O + CC([O])=O	145.0
C-O	C#CC[C]=O + CC(=O)O[O]	354.1
C-O	C#CCC(=O)O[O] + C[C]=O	359.3
C-H	C#C[CH]C(=O)OOC(C)=O + [H]	360.5
C-H	C#CCC(=O)OOC([CH2])=O + [H]	415.7
C-C	[C]#C + [CH2]C(=O)OOC(C)=O	496.1
C-H	[C]#CCC(=O)OOC(C)=O + [H]	560.5

Cc1ccc2ccc(C(C)C)nc2c1:

bond	radicals formed	enthalpy of homolysis (kJ/mol)
C-C	C[CH]c1ccc2ccc(C)cc2n1 + [CH3]	319.6
C-H	C[C](C)c1ccc2ccc(C)cc2n1 + [H]	360.8
C-H	[CH2]c1ccc2ccc(C(C)C)nc2c1 + [H]	372.9
C-C	Cc1ccc2cc[c]nc2c1 + C[CH]C	405.1
C-H	[CH2]C(C)c1ccc2ccc(C)cc2n1 + [H]	426.4
C-C	[CH3] + CC(C)c1ccc2cc[c]cc2n1	433.7
C-H	Cc1ccc2[c]cc(C(C)C)nc2c1 + [H]	468.9
C-H	Cc1c[c]c2ccc(C(C)C)nc2c1 + [H]	471.1
C-H	Cc1ccc2c[c]c(C(C)C)nc2c1 + [H]	471.2
C-H	Cc1[c]cc2ccc(C(C)C)nc2c1 + [H]	472.0
C-H	Cc1[c]c2nc(C(C)C)ccc2cc1 + [H]	480.3